Conformers (calculated, isolated molecules, atoms numbered as in the SMILES, hydrogens last, from a machine-learned potential, ±0.004 eV)

CC(=O)[C@@H]1C=CCC[C@H]1C1CC1

conformer: shape, energy above the lowest (eV)
1: C1-C2-C4-C5 -49°; C8-C9-C10-C11 -150°, 0.000
2: C1-C2-C4-C5 -107°; C8-C9-C10-C11 -83°, 0.012
3: C1-C2-C4-C5 63°; C8-C9-C10-C11 -80°, 0.031
4: C1-C2-C4-C5 -149°; C8-C9-C10-C11 -150°, 0.055

CC(=O)[C@@H]1C=CCC[C@H]1C=O

1: C1-C2-C4-C5 -87°; C8-C9-C10-O11 124°, 0.000
2: C1-C2-C4-C5 -46°; C8-C9-C10-O11 -12°, 0.036
3: C1-C2-C4-C5 -62°; C8-C9-C10-O11 -1°, 0.087

CC(=O)[C@@H]1C=CCC[C@H]1CC#N

1: C1-C2-C4-C5 -76°; C8-C9-C10-C11 64°, 0.000
2: C1-C2-C4-C5 -75°; C8-C9-C10-C11 -60°, 0.049
3: C1-C2-C4-C5 38°; C8-C9-C10-C11 -64°, 0.051
4: C1-C2-C4-C5 33°; C8-C9-C10-C11 57°, 0.068
5: C1-C2-C4-C5 -88°; C8-C9-C10-C11 169°, 0.073

CC(=O)[C@@H]1C=CCC[C@@H]1N(C)C

1: C1-C2-C4-C5 68°; C8-C9-N10-C11 172°, 0.000
2: C1-C2-C4-C5 -132°; C8-C9-N10-C11 162°, 0.050
3: C1-C2-C4-C5 -172°; C8-C9-N10-C11 63°, 0.072
4: C1-C2-C4-C5 -111°; C8-C9-N10-C11 -61°, 0.109
5: C1-C2-C4-C5 -179°; C8-C9-N10-C11 -153°, 0.153

CC(=O)[C@@H]1C=CCC[C@H]1N(C)C

1: C1-C2-C4-C5 80°; C8-C9-N10-C11 -74°, 0.000
2: C1-C2-C4-C5 -129°; C8-C9-N10-C11 -79°, 0.019
3: C1-C2-C4-C5 56°; C8-C9-N10-C11 75°, 0.085
4: C1-C2-C4-C5 -84°; C8-C9-N10-C11 -178°, 0.097

CC(=O)[C@@H]1C=CCC[C@H]1OC(F)(F)F

1: C1-C2-C4-C5 -54°; C8-C9-O10-C11 -135°; C9-O10-C11-F12 63°, 0.000
2: C1-C2-C4-C5 -53°; C8-C9-O10-C11 -112°; C9-O10-C11-F12 58°, 0.005
3: C1-C2-C4-C5 -66°; C8-C9-O10-C11 -135°; C9-O10-C11-F12 -58°, 0.007
4: C1-C2-C4-C5 -90°; C8-C9-O10-C11 -97°; C9-O10-C11-F12 57°, 0.032
5: C1-C2-C4-C5 75°; C8-C9-O10-C11 -96°; C9-O10-C11-F12 55°, 0.060